Enthalpies of isomers, computed (isolated molecules, 298.15 K, ±0.2 kcal/mol):

C10H16N4S2:

isomer: ΔH relative to the lowest isomer listed (kcal/mol)
C1C[C@H]2C[C@H](CSc3nnn[nH]3)CC[C@@H]2S1: 1.6
C1C[C@H]2C[C@H](CSc3nnn[nH]3)CC[C@H]2S1: 0.4
C1C[C@H]2C[C@@H](CSc3nnn[nH]3)CC[C@H]2S1: 0.3
C1C[C@H]2C[C@@H](CSc3nnn[nH]3)CC[C@@H]2S1: 0.0

C5H6OS:

O=C/C=C\C=C/S: 3.3
O=C/C=C\C=C\S: 2.4
O=C/C=C/C=C\S: 0.5
O=C/C=C/C=C/S: 0.0

C10H16FN:

CC(C)[C@]1(F)CCC[C@@H](C#N)C1: 2.3
CC(C)[C@]1(F)CCC[C@H](C#N)C1: 0.0